**Computed geometry (gas phase, Å, at the energy minimum)**

**C=C(/C=C/NC(C)=O)CF, C7H10FNO**

Rotational constants (GHz): 3.490, 0.488, 0.431

20
C=C(/C=C/NC(C)=O)CF C7H10FNO
H -1.5346 0.6864 0.9568
H 1.6405 2.2162 -0.5292
O 1.6464 -2.3546 -0.7380
H 1.0209 -4.1055 1.3542
F 0.7928 3.8360 -1.3466
H 0.6087 1.9327 -1.9427
C 0.7050 2.4985 -1.0147
C 0.0983 -0.1719 -0.0455
C 0.6873 -2.5193 -0.0123
H -2.1137 3.0201 0.9313
H 0.9660 -0.0823 -0.6816
H -1.1106 4.2423 -0.0379
N -0.1286 -1.4804 0.3651
C 0.3186 -3.8635 0.5582
H -0.6924 -3.8932 0.9592
H 0.4250 -4.6113 -0.2219
C -1.2746 3.2260 0.2819
C -0.4633 2.2359 -0.1117
C -0.6795 0.8602 0.3121
H -0.9121 -1.6724 0.9633

**C=C(/C=C\NC(C)=O)CF, C7H10FNO**

Rotational constants (GHz): 2.576, 0.732, 0.587

20
C=C(/C=C\NC(C)=O)CF C7H10FNO
H -2.9816 -0.7823 -0.2705
C -1.9358 -0.4928 -0.2216
O 2.7547 1.8460 0.0268
F -1.6114 -0.3895 1.1450
H -1.8041 0.5024 -0.6455
C 1.7244 1.6528 0.6381
H -2.7003 -2.8231 -1.1931
C 1.3236 2.4556 1.8483
C 1.1422 -0.2740 -0.6845
N 0.8348 0.6606 0.2931
H 0.0300 0.5123 0.8795
H -1.0840 -3.3666 -1.9076
H 2.1564 -0.1803 -1.0428
H 0.8056 -1.9069 -1.8826
C 0.3385 -1.2333 -1.1769
C -1.0720 -1.5025 -0.9085
H 1.7781 2.0056 2.7302
H 1.7068 3.4652 1.7426
C -1.6509 -2.6271 -1.3597
H 0.2450 2.4779 1.9897

**O=S(=O)(Nc1ccccc1)c1cccc(OC(F)(F)F)c1, C13H10F3NO3S**

Rotational constants (GHz): 0.367, 0.271, 0.198

31
O=S(=O)(Nc1ccccc1)c1cccc(OC(F)(F)F)c1 C13H10F3NO3S
F -2.0732 -0.7972 1.5423
S 1.3565 2.0643 -0.9458
C -2.6953 0.1310 -1.7811
C 2.9947 -0.4716 1.7037
C 1.5824 0.9556 0.4088
C 1.8947 -0.8746 2.4455
H -0.4967 1.0201 0.9217
N 0.8566 1.1082 -2.1940
O -0.3711 -0.8253 2.9808
H 3.6905 0.7814 0.0838
F -1.8430 0.8473 2.9046
C 0.6403 -0.3477 2.1607
O 2.6346 2.5532 -1.3411
C 2.8470 0.4464 0.6687
H -3.4844 -1.8635 -1.6769
H 1.9887 -1.5889 3.2500
H 1.6492 0.6157 -2.5843
H 3.9704 -0.8721 1.9357
H -3.6611 0.6041 -1.6752
C -1.3532 -1.8592 -1.9284
C 0.4610 0.5800 1.1472
O 0.2761 2.9293 -0.6145
H 0.7637 -1.5416 -2.1356
C -0.3168 0.3109 -2.0530
C -1.6528 -0.4627 2.7601
H -1.2666 -2.9363 -1.9315
H -1.6280 1.9986 -1.9394
C -0.2105 -1.0774 -2.0498
C -2.5973 -1.2567 -1.7847
C -1.5618 0.9214 -1.9277
F -2.3948 -1.0927 3.6493

**C=C(/C=C/CO)S(C)(=O)=O, C6H10O3S**

Rotational constants (GHz): 2.268, 0.644, 0.568

20
C=C(/C=C/CO)S(C)(=O)=O C6H10O3S
H -2.8991 -0.9855 -0.3571
S 0.5757 -1.2547 -1.5227
O -0.8954 2.6389 2.0928
H -1.5130 2.9812 1.4434
C -1.9952 -1.3001 -0.8608
H -1.6085 0.6334 0.9035
H -2.0410 -2.1255 -1.5548
C 0.3253 1.2738 0.4671
C 0.3384 2.4099 1.4444
H 1.7980 -1.2136 0.4971
C -0.7259 0.4648 0.2967
C -0.8437 -0.6564 -0.6348
O 1.2884 -0.1327 -2.0627
H 2.4766 -2.3090 -0.7417
C 1.5686 -1.9692 -0.2483
H 1.0586 2.2001 2.2363
H 1.0319 -2.8065 0.1876
O 0.1518 -2.3139 -2.3892
H 0.6887 3.3126 0.9343
H 1.2198 1.1524 -0.1311

**C=C(/C=C\CO)S(C)(=O)=O, C6H10O3S**

Rotational constants (GHz): 1.754, 0.902, 0.773

20
C=C(/C=C\CO)S(C)(=O)=O C6H10O3S
C -0.6650 1.1561 0.0376
H -0.7991 1.9687 -0.6676
H 2.6447 0.8731 1.0816
H 1.2719 -1.1719 -2.9158
S 1.2290 -0.7558 -0.6437
O -2.2655 -1.6932 1.0034
C 0.7271 0.6986 0.2468
H -0.0100 -0.0025 -2.4971
O 0.2745 -1.7974 -0.3708
O 2.6196 -0.9952 -0.4008
H -2.7145 1.0054 0.3706
C 1.0256 -0.2875 -2.3324
H -1.6003 -2.0117 0.3833
C 1.6426 1.2733 1.0253
C -1.7121 -0.5309 1.5918
H 1.3868 2.1399 1.6187
H 1.7095 0.5255 -2.5582
H -0.6956 -0.7151 1.9446
C -1.7363 0.6170 0.6273
H -2.3331 -0.2963 2.4554

**CO[C@]1(S(C)(=O)=O)C[C@H]2CCOCC[C@H]2N1, C10H19NO4S**

Rotational constants (GHz): 0.888, 0.337, 0.299

35
CO[C@]1(S(C)(=O)=O)C[C@H]2CCOCC[C@H]2N1 C10H19NO4S
H -0.7731 0.0846 2.3625
H -1.6258 -1.1261 0.7030
H 2.6320 1.7924 -2.9858
H -1.1519 -2.5990 -0.1057
C 2.2057 1.2113 -2.1744
C 0.7934 -1.1176 3.2132
S -1.6567 0.8138 -1.9386
C -0.8327 -1.8719 0.6431
H -0.0784 -1.3010 -1.9030
C 0.4564 -1.2147 0.1526
H -1.5534 3.1588 -1.7864
C 0.0675 0.6585 -1.2994
H 1.8552 -1.0254 3.4405
H -0.7692 1.4498 0.5182
C -1.7854 2.4533 -2.5799
O -2.5613 0.6949 -0.8258
H -2.8227 2.5581 -2.8904
O -1.7695 -0.1163 -3.0287
H -0.6698 -3.6695 1.8534
H -1.3955 -2.3127 2.7123
H 2.4946 0.1667 -2.2689
H 0.8222 2.1025 0.1258
O 0.7988 1.3610 -2.2828
H -1.1049 2.5596 -3.4161
C 0.8294 0.0550 0.9465
C 0.2153 1.1988 0.1252
H 2.5733 1.6015 -1.2217
N 0.3883 -0.7197 -1.2202
H 0.6320 0.9826 2.8808
C -0.6189 -2.5922 1.9931
O 0.6642 -2.3628 2.5549
H 1.2612 -1.9446 0.2187
H 1.9181 0.1459 0.9419
H 0.2426 -1.1382 4.1612
C 0.3190 0.0628 2.3807